**Reaction thermochemistry, calculated (isolated molecules, 298.15 K, ±0.7 kcal/mol)**

reaction: type; heat of reaction (kcal/mol)
- CC(=O)NC(N)C(=O)NCC(C)C + C = CC + CC(C)CNC(=O)C(N)NC=O: exchange of groups with methane; 9.8
- CC(=O)NC(N)C(=O)NCC(C)C + O = CC(=O)NC(N)C(=O)O + CC(C)CN: hydrolysis of the C(=O)-N bond; 10.8
- CC(=O)NC(N)C(=O)NCC1CC1 + C = CC + NC(NC=O)C(=O)NCC1CC1: exchange of groups with methane; 9.2
- CC(=O)NC(N)C(=O)NCC1CC1 + ClCl = CC(=O)NC(N)C(=O)NC(Cl)C1CC1 + Cl: chlorination of a saturated carbon; -31.4
- CC(=O)NC(N)C(=O)NCC=O + [H][H] = CC(=O)NC(N)C(=O)NCCO: hydrogenation of the C=O bond; -17.9
- CC(=O)NC(N)C(=O)NCC=O + O = CC(=O)NC(N)C(=O)O + NCC=O: hydrolysis of the C(=O)-N bond; 7.7
- CC(=O)NC(N)C(=O)NCCN + O = CC(=O)O + NCCNC(=O)C(N)N: hydrolysis of the C(=O)-N bond; 8.7
- CC(=O)NC(N)C(=O)NCCN + ClCl = CC(=O)NC(N)C(=O)NC(Cl)CN + Cl: chlorination of a saturated carbon; -30.3
- CC(=O)NC(N)C(=O)NCCO + C = CC(=O)NC(C)N + O=CNCCO: exchange of groups with methane; 10.3
- CC(=O)NC(N)C(=O)NCCO + ClCl = CC(=O)NC(N)C(=O)NCC(O)Cl + Cl: chlorination of a saturated carbon; -36.2
- CC(=O)NC(N)C(=O)NCN + ClCl = CC(=O)NC(N)C(=O)NC(N)Cl + Cl: chlorination of a saturated carbon; -30.8
- CC(=O)NC(N)C(=O)NCN + O = CC(=O)O + NCNC(=O)C(N)N: hydrolysis of the C(=O)-N bond; 7.1